**Computed reaction thermochemistry (gas phase, 298.15 K, machine-learned potential, ±0.03 eV)**

reaction	reaction enthalpy (eV)	ΔG (eV)	log10 K
CCc1cnccc1C(C)(C)C + chlorine (ClCl) → CCc1cncc(Cl)c1C(C)(C)C + hydrogen chloride (Cl)	-0.883	-0.847	14.3
O=C(O)c1ccc(F)s1 + nitric acid (O[N+](=O)[O-]) → O=C(O)c1cc([N+](=O)[O-])c(F)s1 + water (O)	-0.988	-0.934	15.8
CSC1CCCC(N)C1 + hydrogen peroxide (OO) → CS(=O)C1CCCC(N)C1 + water (O)	-2.276	-2.206	37.3
C#CC(C)CCCC + chlorine (ClCl) → C#CC(C)C(Cl)CCC + hydrogen chloride (Cl)	-1.312	-1.261	21.3
N#CC1CCC(=O)C(C=O)C1 + hydrogen peroxide (OO) → N#CC1CCC(=O)C(C(=O)O)C1 + water (O)	-3.813	-3.744	63.3
COc1ncccc1C=O + chlorine (ClCl) → COc1nc(Cl)ccc1C=O + hydrogen chloride (Cl)	-1.328	-1.306	22.1
CC(C)(C)c1cnccc1Cl + chlorine (ClCl) → CC(C)(C)c1cnc(Cl)cc1Cl + hydrogen chloride (Cl)	-1.316	-1.295	21.9
CN(C)c1cccc(C(=O)OCS(C)(=O)=O)c1 + chlorine (ClCl) → CN(C)c1cc(Cl)cc(C(=O)OCS(C)(=O)=O)c1 + hydrogen chloride (Cl)	-1.263	-1.239	20.9